Relaxed molecules: calculated positions (Å); atoms in the order of the SMILES, hydrogens last

CC(=O)N/C=C/[C@@H]1C[C@@H]1OC(F)(F)F

24
CC(=O)N/C=C/[C@@H]1C[C@@H]1OC(F)(F)F
C 0.171 4.067 1.944
C 0.621 3.210 0.790
O 1.524 3.537 0.046
N -0.046 2.020 0.651
C 0.292 1.088 -0.328
C -0.345 -0.072 -0.501
C 0.051 -1.035 -1.542
C -1.015 -1.840 -2.262
C -0.095 -2.516 -1.317
O -0.705 -2.964 -0.121
C 0.151 -3.293 0.859
F 0.931 -2.278 1.233
F 0.966 -4.293 0.506
F -0.556 -3.683 1.905
H 0.150 5.103 1.620
H 0.903 3.980 2.745
H -0.807 3.783 2.330
H -0.783 1.801 1.296
H 1.127 1.398 -0.939
H -1.180 -0.340 0.136
H 0.915 -0.748 -2.127
H -2.028 -1.702 -1.913
H -0.905 -2.037 -3.317
H 0.665 -3.187 -1.691

Bonds of each atom but hydrogen, with their lengths:
C1: C2 1.506, H15 1.086, H16 1.089, H17 1.089
C2: C1 1.506, O3 1.215, N4 1.371
O3: C2 1.215
N4: C2 1.371, C5 1.393, H18 1.004
C5: N4 1.393, C6 1.335, H19 1.080
C6: C5 1.335, C7 1.472, H20 1.084
C7: C6 1.472, C8 1.517, C9 1.505, H21 1.082
C8: C7 1.517, C9 1.482, H22 1.080, H23 1.079
C9: C7 1.505, C8 1.482, O10 1.415, H24 1.081
O10: C9 1.415, C11 1.342
C11: O10 1.342, F12 1.334, F13 1.337, F14 1.321
F12: C11 1.334
F13: C11 1.337
F14: C11 1.321

Double bonds: C2=O3, C5=C6

Angles: C1–C2–O3 123°, C1–C2–N4 115°, O3–C2–N4 122°, C2–N4–C5 122°, N4–C5–C6 124°, C5–C6–C7 122°, C6–C7–C8 120°, C6–C7–C9 121°, C8–C7–C9 59°, C7–C8–C9 60°, C7–C9–C8 61°, C7–C9–O10 119°, C8–C9–O10 115°, C9–O10–C11 115°, O10–C11–F12 113°, O10–C11–F13 112°, O10–C11–F14 108°, F12–C11–F13 107°, F12–C11–F14 108°, F13–C11–F14 108°

C#CC/C=C/C=C/COC

22
C#CC/C=C/C=C/COC
C 3.249 -2.995 0.541
C 2.114 -3.206 0.194
C 0.737 -3.449 -0.225
C -0.165 -2.250 -0.131
C 0.202 -1.036 0.295
C -0.706 0.095 0.354
C -0.347 1.316 0.774
C -1.279 2.483 0.842
O -0.828 3.585 0.074
C -0.897 3.334 -1.312
H 4.251 -2.819 0.844
H 0.323 -4.261 0.378
H 0.740 -3.815 -1.254
H -1.190 -2.417 -0.444
H 1.226 -0.870 0.610
H -1.731 -0.072 0.036
H 0.677 1.499 1.083
H -1.350 2.855 1.863
H -2.282 2.179 0.516
H -0.560 4.235 -1.816
H -0.259 2.496 -1.604
H -1.925 3.112 -1.619

Bonds of each atom but hydrogen, with their lengths:
C1: C2 1.205, H11 1.062
C2: C1 1.205, C3 1.460
C3: C2 1.460, C4 1.503, H12 1.093, H13 1.092
C4: C3 1.503, C5 1.338, H14 1.085
C5: C4 1.338, C6 1.452, H15 1.084
C6: C5 1.452, C7 1.340, H16 1.086
C7: C6 1.340, C8 1.495, H17 1.085
C8: C7 1.495, O9 1.417, H18 1.089, H19 1.098
O9: C8 1.417, C10 1.410
C10: O9 1.410, H20 1.086, H21 1.093, H22 1.096

Double bonds: C4=C5, C6=C7
Triple bond: C1#C2

Angles: C1–C2–C3 179°, C2–C3–C4 115°, C3–C4–C5 125°, C4–C5–C6 123°, C5–C6–C7 124°, C6–C7–C8 124°, C7–C8–O9 113°, C8–O9–C10 112°